# Heats of reaction, calculated (gas phase, 298.15 K, ±4 kJ/mol)

reaction	type	reaction enthalpy (kJ/mol)
COCC(CO)C(=O)NCc1ccccc1 -> COCC(C=O)C(=O)NCc1ccccc1 + [H][H] (hydrogen)	loss of hydrogen from the alcohol	82
COCC(CO)C(=O)NCc1ccccc1 + ClCl (chlorine) -> COCC(CO)C(=O)NCc1ccc(Cl)cc1 + Cl (hydrogen chloride)	chlorination of the aromatic ring	-132
COCC(CO)C(=O)NCc1ccccc1 + ClCl (chlorine) -> O=C(NCc1ccccc1)C(CO)COCCl + Cl (hydrogen chloride)	chlorination of a saturated carbon	-139
COCC(CO)C(=O)NCc1ccccc1 + O (water) -> COCC(CO)C(=O)O + NCc1ccccc1 (aminomethylbenzene)	hydrolysis of the C(=O)-N bond	36
C=CCNS(=O)(=O)c1cccc(C=O)c1 + O (water) -> C=CCNS(=O)(=O)c1cccc(C(O)O)c1	hydration of the carbonyl group	-21
C=CCNS(=O)(=O)c1cccc(C=O)c1 + [H][H] (hydrogen) -> CCCNS(=O)(=O)c1cccc(C=O)c1	hydrogenation of the C=C bond	-132
C=CCNS(=O)(=O)c1cccc(C=O)c1 + O[N+](=O)[O-] (nitric acid) -> C=CCNS(=O)(=O)c1cccc(C=O)c1[N+](=O)[O-] + O (water)	nitration of the aromatic ring with nitric acid	-91
C=CCNS(=O)(=O)c1cccc(C=O)c1 + O (water) -> CC(O)CNS(=O)(=O)c1cccc(C=O)c1	addition of water to the C=C bond	-63
NC(=O)C1OC1Oc1ccccc1 + C (methane) -> CC1OC1Oc1ccccc1 + NC=O (formamide)	exchange of groups with methane	29
NC(=O)C1OC1Oc1ccccc1 + ClCl (chlorine) -> NC(=O)C1OC1Oc1cccc(Cl)c1 + Cl (hydrogen chloride)	chlorination of the aromatic ring	-121
NC(=O)C1OC1Oc1ccccc1 + O[N+](=O)[O-] (nitric acid) -> NC(=O)C1OC1Oc1ccc([N+](=O)[O-])cc1 + O (water)	nitration of the aromatic ring with nitric acid	-126
NC(=O)C1OC1Oc1ccccc1 + O[N+](=O)[O-] (nitric acid) -> NC(=O)C1OC1Oc1ccccc1[N+](=O)[O-] + O (water)	nitration of the aromatic ring with nitric acid	-98
Cc1cccc(C=CCC(N)=O)c1 + ClCl (chlorine) -> Cc1cc(C=CCC(N)=O)ccc1Cl + Cl (hydrogen chloride)	chlorination of the aromatic ring	-126
Cc1cccc(C=CCC(N)=O)c1 + ClCl (chlorine) -> Cc1cccc(C=CC(Cl)C(N)=O)c1 + Cl (hydrogen chloride)	chlorination of a saturated carbon	-116
Cc1cccc(C=CCC(N)=O)c1 + O[N+](=O)[O-] (nitric acid) -> Cc1cc(C=CCC(N)=O)cc([N+](=O)[O-])c1 + O (water)	nitration of the aromatic ring with nitric acid	-127
Cc1cccc(C=CCC(N)=O)c1 + Br (hydrogen bromide) -> Cc1cccc(CC(Br)CC(N)=O)c1	addition of hydrogen bromide to the C=C bond	-66